Computed enthalpies of isomers of C5H9NOS2 (isolated molecules, 298.15 K, machine-learned potential, ±0.19 kcal/mol):

isomer: relative enthalpy (kcal/mol)
C1NC[C@@H]2SCS[C@@H]2O1: 0.0
C1NC[C@@H]2SCS[C@H]2O1: 4.6